Bond lengths and angles of CC(C)(C)/C=C/C=C\C=C\[N+](=O)[O-], calculated (gas phase, atoms numbered as in the SMILES, hydrogens last)

bond	length (Å)
C1-C2	1.533
C2-C3	1.524
C2-C4	1.533
C2-C5	1.502
C5=C6	1.342
C6-C7	1.448
C7=C8	1.352
C8-C9	1.442
C9=C10	1.337
C10-N11	1.448
N11=O12	1.226
N11-O13	1.224

angle	value (degrees)
C1-C2-C3	109.5
C1-C2-C4	108.9
C1-C2-C5	108.1
C3-C2-C4	109.5
C3-C2-C5	112.5
C4-C2-C5	108.2
C2-C5-C6	127.3
C5-C6-C7	121.6
C6-C7-C8	126.7
C7-C8-C9	124.6
C8-C9-C10	122.4
C9-C10-N11	120.6
C10-N11-O12	115.8
C10-N11-O13	119.3